# Conformers of C1CN[C@@H]2CNCC[C@]23CCC[C@H]3SC1, calculated (gas phase, atoms numbered as in the SMILES, hydrogens last, ±0.4 kJ/mol)

conformer	shape	energy above the lowest (kJ/mol)
1	N3 on C4 equatorial; C10 on C9 axial; C13 on C9 equatorial	0.0
2	differs in other angles	16.7
3	differs in other angles	26.4